**Isomers of C10H13N7O2 (computed, isolated molecules, 298.15 K, machine-learned potential, ±1.2 kJ/mol)**

| isomer | ΔH relative to the lowest isomer listed (kJ/mol) |
| --- | --- |
| N#C[C@H]1C[C@H]2[C@H](NO)COC[C@]12/N=C\c1nn[nH]n1 | 56.4 |
| N#C[C@H]1C[C@@H]2[C@H](NO)COC[C@]12/N=C/c1nn[nH]n1 | 10.6 |
| N#C[C@H]1C[C@H]2[C@@H](NO)COC[C@@]12/N=C\c1nn[nH]n1 | 19.4 |
| N#C[C@H]1C[C@H]2[C@H](NO)COC[C@@]12/N=C/c1nn[nH]n1 | 0.0 |